**Conformers (calculated, isolated molecules, atoms numbered as in the SMILES, hydrogens last, ±0.4 kJ/mol)**

NC[C@@H]1C[C@@H]1/C=C\OC(F)(F)F:

conformer	shape	relative energy (kJ/mol)
1	H13-N1-C2-C3 179°; N1-C2-C3-C4 152°; C4-C5-C6-C7 151°; C6-C7-O8-C9 173°; C7-O8-C9-F10 -179°	0.00
2	H13-N1-C2-C3 58°; N1-C2-C3-C4 148°; C4-C5-C6-C7 64°; C6-C7-O8-C9 -168°; C7-O8-C9-F10 61°	7.68
3	H13-N1-C2-C3 -63°; N1-C2-C3-C4 -85°; C4-C5-C6-C7 -149°; C6-C7-O8-C9 169°; C7-O8-C9-F10 61°	8.88
4	H13-N1-C2-C3 -60°; N1-C2-C3-C4 -80°; C4-C5-C6-C7 45°; C6-C7-O8-C9 -175°; C7-O8-C9-F10 180°	9.48
5	H13-N1-C2-C3 -60°; N1-C2-C3-C4 -80°; C4-C5-C6-C7 -146°; C6-C7-O8-C9 163°; C7-O8-C9-F10 -180°	11.81

NC[C@@H]1C[C@H]1/C=C\OC(F)(F)F:

conformer	shape	relative energy (kJ/mol)
1	H13-N1-C2-C3 63°; N1-C2-C3-C4 150°; C4-C5-C6-C7 -146°; C6-C7-O8-C9 -165°; C7-O8-C9-F10 61°	0.00
2	H13-N1-C2-C3 61°; N1-C2-C3-C4 148°; C4-C5-C6-C7 -146°; C6-C7-O8-C9 -156°; C7-O8-C9-F10 61°	4.96
3	H13-N1-C2-C3 -51°; N1-C2-C3-C4 154°; C4-C5-C6-C7 125°; C6-C7-O8-C9 -160°; C7-O8-C9-F10 60°	6.13
4	H13-N1-C2-C3 53°; N1-C2-C3-C4 -82°; C4-C5-C6-C7 37°; C6-C7-O8-C9 164°; C7-O8-C9-F10 61°	8.10
5	H13-N1-C2-C3 -179°; N1-C2-C3-C4 156°; C4-C5-C6-C7 37°; C6-C7-O8-C9 166°; C7-O8-C9-F10 -180°	8.72

CC#CCC(O)(O)C1CCC1:

conformer	shape	relative energy (kJ/mol)
1	C3-C4-C5-O6 -69°; C4-C5-O6-H17 176°; C4-C5-O7-H18 -49°; C4-C5-C8-C9 -70°	0.00
2	C3-C4-C5-O6 60°; C4-C5-O6-H17 -47°; C4-C5-O7-H18 49°; C4-C5-C8-C9 -72°	5.66
3	C3-C4-C5-O6 -175°; C4-C5-O6-H17 -66°; C4-C5-O7-H18 -172°; C4-C5-C8-C9 -174°	6.10
4	C3-C4-C5-O6 179°; C4-C5-O6-H17 176°; C4-C5-O7-H18 57°; C4-C5-C8-C9 77°	6.56
5	C3-C4-C5-O6 47°; C4-C5-O6-H17 -46°; C4-C5-O7-H18 172°; C4-C5-C8-C9 49°	6.81

C#Cc1nccc(C(=O)CO)c1C(C)C:

conformer	shape	relative energy (kJ/mol)
1	C6-C7-C8-O9 112°; C7-C8-C10-O11 179°; C8-C10-O11-H21 -2°; C7-C12-C13-C14 83°; hydrogen bond O11-H···O9 2.03 Å	0.00
2	C6-C7-C8-O9 122°; C7-C8-C10-O11 177°; C8-C10-O11-H21 3°; C7-C12-C13-C14 114°; hydrogen bond O11-H···O9 2.03 Å	2.81
3	C6-C7-C8-O9 -81°; C7-C8-C10-O11 178°; C8-C10-O11-H21 6°; C7-C12-C13-C14 -114°; hydrogen bond O11-H···O9 2.05 Å	3.48
4	C6-C7-C8-O9 73°; C7-C8-C10-O11 -177°; C8-C10-O11-H21 -10°; C7-C12-C13-C14 28°; hydrogen bond O11-H···O9 2.04 Å	5.98